Calculated heats of reaction (gas phase, 298.15 K, ±0.02 eV)

{"reaction": "COC(=O)C=C(C)Cl + [H][H] = COC(=O)CC(C)Cl", "type": "hydrogenation of the C=C bond", "reaction_enthalpy_ev": -1.228, "gibbs_energy_of_reaction_ev": -0.847}